## Reaction energies (calculated, isolated molecules, 298.15 K, machine-learned potential, ±0.6 kcal/mol)

reaction: reaction enthalpy (kcal/mol)
CS(=O)(=O)C1C=CC=C1 + water, O → CS(=O)(=O)C1C=CCC1O: -7.5
CS(=O)(=O)C1C=CC=C1 + chlorine, ClCl → CS(=O)(=O)C1(Cl)C=CC=C1 + hydrogen chloride, Cl: -22.0
CS(=O)(=O)C1C=CC=C1 + chlorine, ClCl → O=S(=O)(CCl)C1C=CC=C1 + hydrogen chloride, Cl: -21.5
CS(=O)(=O)C1C=CC=C1 + hydrogen chloride, Cl → CS(=O)(=O)C1C=CC(Cl)C1: -11.5
ClCC1C=CC=C1 + chlorine, ClCl → ClC(Cl)C1C=CC=C1 + hydrogen chloride, Cl: -27.2
ClCC1C=CC=C1 + ethylene, C=C → ClCC1C2C=CC1CC2: -26.2
ClCC1C=CC=C1 + bromine, BrBr → ClCC1C=CC(Br)C1Br: -25.7
ClCC1C=CC=C1 + hydrogen chloride, Cl → ClCC1C=CCC1Cl: -11.6
FC(F)(F)C1C=CC=C1 + ethylene, C=C → FC(F)(F)C1C2C=CC1CC2: -24.8
FC(F)(F)C1C=CC=C1 + hydrogen chloride, Cl → FC(F)(F)C1C=CCC1Cl: -11.4
FC(F)(F)C1C=CC=C1 + water, O → OC1CC=CC1C(F)(F)F: -7.2
FC(F)(F)C1C=CC=C1 + hydrogen bromide, Br → FC(F)(F)C1C=CC(Br)C1: -15.2
FCC1C=CC=C1 + ethylene, C=C → FCC1C2C=CC1CC2: -25.4
FCC1C=CC=C1 + hydrogen, [H][H] → FCC1C=CCC1: -25.1
FCC1C=CC=C1 + methane, C → CC1C=CC=C1 + fluoromethane, CF: 5.9
FCC1C=CC=C1 + water, O → OC1C=CC(CF)C1: -6.4